**Bond dissociation enthalpy by substituent, calculated (isolated molecules, 298.15 K, from a machine-learned potential, ±0.5 kcal/mol)**

| substituent | molecule | product | bond dissociation enthalpy (kcal/mol) |
| --- | --- | --- | --- |
| hydroxy | C#CCNC(=O)C(N)O | C#CCNC(=O)C([NH])O + [H] | 102.8 |
| H | C#CCNC(=O)CN | C#CCNC(=O)C[NH] + [H] | 99.8 |
| vinyl | C#CCNC(=O)C(N)C=C | C#CCNC(=O)C([NH])C=C + [H] | 101.2 |
| cyano | C#CCNC(=O)C(N)C#N | C#CCNC(=O)C([NH])C#N + [H] | 102.7 |
| amino | C#CCNC(=O)C(N)N | C#CCNC(=O)C([NH])N + [H] | 100.7 |
| carbamoyl | C#CCNC(=O)C(N)C(N)=O | C#CCNC(=O)C([NH])C(N)=O + [H] | 101.4 |
| aminomethyl | C#CCNC(=O)C(N)CN | C#CCNC(=O)C([NH])CN + [H] | 101.6 |
| nitro | C#CCNC(=O)C(N)[N+](=O)[O-] | C#CCNC(=O)C([NH])[N+](=O)[O-] + [H] | 104.9 |
| methylthio | C#CCNC(=O)C(N)SC | C#CCNC(=O)C([NH])SC + [H] | 102.0 |
| methyl | C#CCNC(=O)C(C)N | C#CCNC(=O)C(C)[NH] + [H] | 100.7 |
| cyclopropyl | C#CCNC(=O)C(N)C1CC1 | C#CCNC(=O)C([NH])C1CC1 + [H] | 101.8 |
| carboxy | C#CCNC(=O)C(N)C(=O)O | C#CCNC(=O)C([NH])C(=O)O + [H] | 101.3 |
| bromo | C#CCNC(=O)C(N)Br | C#CCNC(=O)C([NH])Br + [H] | 103.9 |
| chloro | C#CCNC(=O)C(N)Cl | C#CCNC(=O)C([NH])Cl + [H] | 104.2 |
| dimethylamino | C#CCNC(=O)C(N)N(C)C | C#CCNC(=O)C([NH])N(C)C + [H] | 100.8 |
| methoxy | C#CCNC(=O)C(N)OC | C#CCNC(=O)C([NH])OC + [H] | 100.5 |
| acetyl | C#CCNC(=O)C(N)C(C)=O | C#CCNC(=O)C([NH])C(C)=O + [H] | 102.2 |
| ethyl | C#CCNC(=O)C(N)CC | C#CCNC(=O)C([NH])CC + [H] | 100.2 |
| isopropyl | C#CCNC(=O)C(N)C(C)C | C#CCNC(=O)C([NH])C(C)C + [H] | 100.4 |
| methylsulfonyl | C#CCNC(=O)C(N)S(C)(=O)=O | C#CCNC(=O)C([NH])S(C)(=O)=O + [H] | 103.1 |